Electron affinities of radicals, computed (gas phase, 298.15 K, machine-learned potential, ±1.8 kJ/mol)

{"radical": "[CH2]S(=O)CC(=N)O", "anion": "[CH2-]S(=O)CC(=N)O", "electron_affinity_kj_per_mol": 242}
{"radical": "CS(=O)[CH]C(=N)O", "anion": "CS(=O)[CH-]C(=N)O", "electron_affinity_kj_per_mol": 230}
{"radical": "CS(=O)CC(=N)[O]", "anion": "CS(=O)CC(=N)[O-]", "electron_affinity_kj_per_mol": 326}